Conformers of O/N=C/[C@H]1C[C@@H]2CNCC[C@@H]2CO1 (calculated, gas phase, atoms numbered as in the SMILES, hydrogens last, machine-learned potential, ±0.4 kJ/mol):

conformer	shape	ΔE (kJ/mol)
1	H14-O1-N2-C3 180°; N2-C3-C4-C5 11°; C3 on C4 axial; C7 on C6 equatorial; C10 on C11 axial; C5 on C6 axial; C12 on C11 equatorial	0.00
2	H14-O1-N2-C3 -179°; N2-C3-C4-C5 117°; C3 on C4 axial; C7 on C6 equatorial; C10 on C11 axial; C5 on C6 axial; C12 on C11 equatorial	7.39
3	H14-O1-N2-C3 179°; N2-C3-C4-C5 -130°; C3 on C4 axial; C7 on C6 equatorial; C10 on C11 axial; C5 on C6 axial; C12 on C11 equatorial	9.40
4	H14-O1-N2-C3 -178°; N2-C3-C4-C5 111°	24.69